Distorted molecules: calculated positions (bohr), relaxed positions (bohr), forces (hartree/bohr, ±0.00018) and work on the way back, half of force times distance (hartree); atoms in the order of the SMILES, hydrogens last

**CC#C/C=C/C=C\[Si](C)(C)C**

C1: at (2.799, -7.482, 6.527); relaxed (2.865, -7.597, 6.627); force (0.0100, -0.0319, 0.0947); work (0.0069)
C2: at (2.442, -6.490, 4.140); relaxed (2.548, -6.491, 4.123); force (-0.0129, 0.0434, -0.0928); work (0.0001)
C3: at (2.156, -5.538, 2.013); relaxed (2.282, -5.562, 2.050); force (0.0162, -0.0541, 0.1259); work (0.0040)
C4: at (2.009, -4.594, -0.315); relaxed (1.997, -4.534, -0.413); force (0.0135, -0.0334, -0.0599); work (0.0019)
C5: at (1.036, -2.441, -0.869); relaxed (1.022, -2.229, -0.883); force (-0.0440, 0.1258, -0.0136); work (0.0137)
C6: at (0.788, -1.210, -3.424); relaxed (0.752, -1.230, -3.417); force (-0.0085, -0.0149, 0.0444); work (0.0005)
C7: at (-0.211, 0.971, -4.170); relaxed (-0.205, 1.061, -3.998); force (-0.0151, 0.0195, 0.1097); work (0.0103)
Si8: at (-1.538, 3.537, -1.885); relaxed (-1.421, 3.538, -1.787); force (0.0679, -0.0012, 0.0094); work (0.0044)
C9: at (-2.462, 6.261, -3.799); relaxed (-2.462, 6.250, -3.791); force (-0.0014, 0.0013, -0.0206); work (-0.0001)
C10: at (-4.114, 2.382, 0.002); relaxed (-4.170, 2.326, 0.073); force (-0.0325, -0.0299, 0.0339); work (0.0030)
C11: at (1.261, 4.683, 0.382); relaxed (1.126, 4.616, 0.414); force (-0.0902, -0.0539, 0.0452); work (0.0086)
H12: at (4.170, -9.062, 6.639); relaxed (4.168, -9.186, 6.559); force (-0.0033, 0.0081, -0.0093); work (-0.0001)
H13: at (1.086, -8.360, 7.438); relaxed (1.065, -8.274, 7.359); force (0.0091, 0.0117, -0.0144); work (0.0010)
H14: at (3.518, -6.141, 8.063); relaxed (3.612, -6.209, 7.947); force (-0.0101, -0.0092, -0.0266); work (0.0014)
H15: at (2.606, -5.781, -1.841); relaxed (2.608, -5.699, -1.983); force (0.0066, -0.0075, -0.0091); work (0.0003)
H16: at (0.391, -1.169, 0.690); relaxed (0.415, -1.074, 0.694); force (0.0053, -0.0152, -0.0097); work (-0.0007)
H17: at (1.272, -2.474, -4.772); relaxed (1.389, -2.474, -4.921); force (0.0225, -0.0382, -0.0494); work (0.0050)
H18: at (-0.335, 1.531, -5.956); relaxed (-0.273, 1.509, -6.004); force (0.0004, 0.0105, -0.0801); work (0.0018)
H19: at (-3.991, 5.571, -5.008); relaxed (-3.940, 5.674, -5.108); force (0.0019, 0.0047, -0.0066); work (0.0006)
H20: at (-0.921, 7.066, -4.962); relaxed (-0.889, 6.997, -4.897); force (-0.0080, -0.0083, 0.0040); work (0.0003)
H21: at (-3.249, 7.794, -2.741); relaxed (-3.206, 7.789, -2.639); force (-0.0041, 0.0086, 0.0109); work (0.0004)
H22: at (-3.684, 0.750, 1.335); relaxed (-3.632, 0.777, 1.319); force (0.0010, 0.0195, -0.0184); work (0.0004)
H23: at (-4.995, 3.812, 1.213); relaxed (-4.971, 3.825, 1.241); force (0.0059, 0.0031, -0.0015); work (0.0001)
H24: at (-5.696, 1.698, -1.145); relaxed (-5.654, 1.634, -1.180); force (0.0031, -0.0007, -0.0032); work (0.0001)
H25: at (2.722, 5.264, -0.655); relaxed (2.770, 5.278, -0.637); force (0.0609, 0.0271, -0.0375); work (0.0013)
H26: at (0.486, 6.106, 1.697); relaxed (0.455, 6.173, 1.590); force (0.0067, 0.0000, -0.0097); work (0.0004)
H27: at (1.798, 3.051, 1.646); relaxed (1.752, 3.105, 1.667); force (-0.0008, 0.0151, -0.0156); work (0.0003)

Sum of the work: 0.0659 hartree. Energy above the relaxed shape: 0.0645 hartree

**CC(=O)[C@@H]1C[C@H]1/C=C\O**

C1: at (-2.577, -4.243, -3.255); relaxed (-2.577, -4.243, -3.255); force (0.0004, -0.0001, 0.0003); work (0.0000)
C2: at (-2.645, -2.348, -1.136); relaxed (-2.645, -2.348, -1.136); force (-0.0001, -0.0001, -0.0008); work (0.0000)
O3: at (-4.605, -1.700, -0.136); relaxed (-4.605, -1.700, -0.136); force (-0.0002, 0.0001, 0.0003); work (0.0000)
C4: at (-0.174, -1.274, -0.335); relaxed (-0.174, -1.274, -0.335); force (0.0005, -0.0003, -0.0001); work (0.0000)
C5: at (0.071, -0.486, 2.395); relaxed (0.071, -0.486, 2.395); force (-0.0005, 0.0000, 0.0003); work (0.0000)
C6: at (-0.144, 1.498, 0.384); relaxed (-0.144, 1.498, 0.384); force (-0.0010, 0.0005, 0.0012); work (0.0000)
C7: at (2.078, 3.048, -0.328); relaxed (2.078, 3.048, -0.328); force (0.0038, 0.0021, -0.0035); work (0.0000)
C8: at (3.459, 4.343, 1.341); relaxed (3.459, 4.343, 1.341); force (0.0590, 0.0407, -0.0159); work (0.0000)
O9: at (3.042, 4.450, 3.870); relaxed (3.042, 4.450, 3.870); force (0.0040, 0.0023, -0.0039); work (0.0000)
H10: at (-1.387, -5.840, -2.722); relaxed (-1.387, -5.840, -2.722); force (-0.0002, 0.0002, -0.0001); work (0.0000)
H11: at (-4.475, -4.891, -3.684); relaxed (-4.475, -4.891, -3.684); force (-0.0001, 0.0000, 0.0000); work (0.0000)
H12: at (-1.729, -3.384, -4.925); relaxed (-1.729, -3.384, -4.925); force (0.0000, 0.0000, 0.0001); work (0.0000)
H13: at (1.500, -1.994, -1.256); relaxed (1.500, -1.994, -1.256); force (0.0001, 0.0000, 0.0000); work (0.0000)
H14: at (1.898, -0.784, 3.255); relaxed (1.898, -0.784, 3.255); force (0.0001, -0.0001, 0.0001); work (0.0000)
H15: at (-1.572, -0.841, 3.554); relaxed (-1.572, -0.841, 3.554); force (0.0003, 0.0001, -0.0002); work (0.0000)
H16: at (-1.994, 2.366, 0.237); relaxed (-1.994, 2.366, 0.237); force (0.0004, -0.0001, 0.0000); work (0.0000)
H17: at (2.605, 3.185, -2.298); relaxed (2.605, 3.185, -2.298); force (-0.0003, -0.0001, 0.0005); work (0.0000)
H18: at (5.407, 5.672, 0.689); relaxed (5.081, 5.452, 0.798); force (-0.0658, -0.0448, 0.0223); work (0.0169)
H19: at (1.567, 3.449, 4.240); relaxed (1.567, 3.449, 4.240); force (-0.0003, -0.0004, -0.0006); work (0.0000)

Sum of the work: 0.0169 hartree. Energy above the relaxed shape: 0.0206 hartree